**Calculated conformers (gas phase, atoms numbered as in the SMILES, hydrogens last, ±0.004 eV)**

C=C[C@H](OC/C=C/[C@H]1CO1)C(=C)C:

conformer	shape	ΔE (eV)
1	C1-C2-C3-O4 -121°; C2-C3-O4-C5 77°; C3-O4-C5-C6 82°; O4-C5-C6-C7 5°; C6-C7-C8-C9 -70°	0.000
2	C1-C2-C3-O4 -122°; C2-C3-O4-C5 74°; C3-O4-C5-C6 -174°; O4-C5-C6-C7 -119°; C6-C7-C8-C9 -67°	0.021
3	C1-C2-C3-O4 3°; C2-C3-O4-C5 174°; C3-O4-C5-C6 -73°; O4-C5-C6-C7 -116°; C6-C7-C8-C9 -72°	0.022
4	C1-C2-C3-O4 -133°; C2-C3-O4-C5 171°; C3-O4-C5-C6 176°; O4-C5-C6-C7 120°; C6-C7-C8-C9 -74°	0.036
5	C1-C2-C3-O4 -121°; C2-C3-O4-C5 73°; C3-O4-C5-C6 -174°; O4-C5-C6-C7 -121°; C6-C7-C8-C9 -68°	0.036

C=C[C@H](OC/C=C/[C@@H]1CO1)C(=C)C:

conformer	shape	ΔE (eV)
1	C1-C2-C3-O4 3°; C2-C3-O4-C5 172°; C3-O4-C5-C6 -177°; O4-C5-C6-C7 1°; C6-C7-C8-C9 -152°	0.000
2	C1-C2-C3-O4 3°; C2-C3-O4-C5 172°; C3-O4-C5-C6 -172°; O4-C5-C6-C7 -123°; C6-C7-C8-C9 -153°	0.012
3	C1-C2-C3-O4 9°; C2-C3-O4-C5 85°; C3-O4-C5-C6 81°; O4-C5-C6-C7 6°; C6-C7-C8-C9 71°	0.049
4	C1-C2-C3-O4 12°; C2-C3-O4-C5 81°; C3-O4-C5-C6 -176°; O4-C5-C6-C7 127°; C6-C7-C8-C9 -151°	0.055
5	C1-C2-C3-O4 -131°; C2-C3-O4-C5 174°; C3-O4-C5-C6 -68°; O4-C5-C6-C7 120°; C6-C7-C8-C9 68°	0.060

CCOc1ccc(/C(=N/O)C(=O)O)s1:

conformer	shape	ΔE (eV)
1	C1-C2-O3-C4 180°; C2-O3-C4-C5 1°; C6-C7-C8-N9 176°; C8-N9-O10-H22 179°; C7-C8-C11-O12 72°	0.000
2	C1-C2-O3-C4 -179°; C2-O3-C4-C5 -180°; C6-C7-C8-N9 176°; C8-N9-O10-H22 179°; C7-C8-C11-O12 73°	0.024
3	C1-C2-O3-C4 79°; C2-O3-C4-C5 3°; C6-C7-C8-N9 -175°; C8-N9-O10-H22 -179°; C7-C8-C11-O12 -73°	0.047
4	C1-C2-O3-C4 76°; C2-O3-C4-C5 -162°; C6-C7-C8-N9 -174°; C8-N9-O10-H22 -177°; C7-C8-C11-O12 -71°	0.058
5	C1-C2-O3-C4 -77°; C2-O3-C4-C5 164°; C6-C7-C8-N9 -174°; C8-N9-O10-H22 -178°; C7-C8-C11-O12 -70°	0.059

CCOc1ccc(/C(=N\O)C(=O)O)s1:

conformer	shape	ΔE (eV)
1	C1-C2-O3-C4 179°; C2-O3-C4-C5 1°; C6-C7-C8-N9 -178°; C8-N9-O10-H22 180°; C7-C8-C11-O12 1°; hydrogen bond O13-H···N9 1.91 Å	0.000
2	C1-C2-O3-C4 -179°; C2-O3-C4-C5 -1°; C6-C7-C8-N9 0°; C8-N9-O10-H22 179°; C7-C8-C11-O12 0°; hydrogen bond O13-H···N9 1.93 Å	0.010
3	C1-C2-O3-C4 -179°; C2-O3-C4-C5 180°; C6-C7-C8-N9 180°; C8-N9-O10-H22 -180°; C7-C8-C11-O12 0°; hydrogen bond O13-H···N9 1.91 Å	0.021
4	C1-C2-O3-C4 -80°; C2-O3-C4-C5 172°; C6-C7-C8-N9 0°; C8-N9-O10-H22 180°; C7-C8-C11-O12 0°; hydrogen bond O13-H···N9 1.93 Å	0.045

CO[C@H](Br)CCC(N)=O:

conformer	shape	ΔE (eV)
1	C1-O2-C3-Br4 -72°; O2-C3-C5-C6 -179°; C3-C5-C6-C7 62°; C5-C6-C7-N8 -169°; C6-C7-N8-H18 176°	0.000
2	C1-O2-C3-Br4 -70°; O2-C3-C5-C6 55°; C3-C5-C6-C7 -179°; C5-C6-C7-N8 176°; C6-C7-N8-H18 -180°	0.041
3	C1-O2-C3-Br4 -69°; O2-C3-C5-C6 -176°; C3-C5-C6-C7 172°; C5-C6-C7-N8 169°; C6-C7-N8-H18 -176°	0.074
4	C1-O2-C3-Br4 -69°; O2-C3-C5-C6 -61°; C3-C5-C6-C7 -172°; C5-C6-C7-N8 -146°; C6-C7-N8-H18 -179°	0.080
5	C1-O2-C3-Br4 72°; O2-C3-C5-C6 -172°; C3-C5-C6-C7 62°; C5-C6-C7-N8 -161°; C6-C7-N8-H18 177°	0.108

CS[C@]1(Br)C[C@]2(S(=O)(=O)CF)[C@@H]([C@@H]3CC[C@@H]31)[N@]2C(F)(F)S:

conformer	shape	ΔE (eV)
1	C1-S2-C3-Br4 64°; C5-C6-S7-O8 -153°; C6-S7-C10-F11 -57°; C12-N17-C18-F19 -153°; N17-C18-S21-H36 46°	0.000
2	C1-S2-C3-Br4 -63°; C5-C6-S7-O8 -153°; C6-S7-C10-F11 -55°; C12-N17-C18-F19 -48°; N17-C18-S21-H36 164°	0.062
3	C1-S2-C3-Br4 64°; C5-C6-S7-O8 -151°; C6-S7-C10-F11 -55°; C12-N17-C18-F19 -160°; N17-C18-S21-H36 -65°	0.070
4	C1-S2-C3-Br4 -62°; C5-C6-S7-O8 -13°; C6-S7-C10-F11 88°; C12-N17-C18-F19 85°; N17-C18-S21-H36 -49°	0.094
5	C1-S2-C3-Br4 -63°; C5-C6-S7-O8 -150°; C6-S7-C10-F11 -168°; C12-N17-C18-F19 -151°; N17-C18-S21-H36 45°	0.102